# Enthalpies of isomers (calculated, gas phase, 298.15 K, ±1.3 kJ/mol)

## C15H29N2OPS2

isomer: ΔH relative to the lowest isomer listed (kJ/mol)
CP(C)[C@]12CCN[C@]13CCSCN[C@H]3S[C@H](C(C)(C)C)O2: 0
CP(C)[C@]12CCN[C@]13CCSCN[C@@H]3S[C@@H](C(C)(C)C)O2: 4
CP(C)[C@]12CCN[C@]13CCSCN[C@H]3S[C@@H](C(C)(C)C)O2: 7
CP(C)[C@]12CCN[C@]13CCSCN[C@@H]3S[C@H](C(C)(C)C)O2: 13

## C6H7BrO2

CC(=O)/C=C/C(=O)CBr: 0
OC[C@H](Br)c1ccco1: 1
CC(=O)/C=C/[C@H](Br)C=O: 16
OCCc1coc(Br)c1: 27
C#CC[C@H](Br)CC(=O)O: 28
CC#C[C@H](O)C(=O)CBr: 117
COC(=O)[C@H]1[C@@H]2[C@@H](Br)[C@H]12: 129
C=C[C@H](C=O)O/C=C\Br: 136

## C6H8N2O3

N#CCC/C(CC(=O)O)=N\O: 0
N#CCC/C(CC(=O)O)=N/O: 2